Distorted molecules: computed positions (Å) and forces (eV/Å, ±0.009); atoms in the order of the SMILES, hydrogens last

**CC(=O)NCC(=O)/N=C/F**

Energy above the relaxed shape: 0.323 eV

Positions:
C1 0.830 -1.251 2.288
C2 0.239 -0.772 0.966
O3 0.661 -1.149 -0.108
N4 -0.810 0.070 1.050
C5 -1.331 0.616 -0.147
C6 -0.193 1.348 -0.917
O7 0.562 2.030 -0.416
N8 -0.300 1.139 -2.314
C9 0.486 0.372 -2.867
F10 0.423 0.168 -4.174
H11 1.916 -0.953 2.250
H12 0.334 -0.841 3.172
H13 0.856 -2.337 2.325
H14 -0.982 0.536 1.941
H15 -1.762 -0.185 -0.765
H16 -2.092 1.341 0.078
H17 1.233 -0.237 -2.377

Forces:
C1 1.227 0.528 -0.549
C2 0.139 -0.604 1.097
O3 0.222 -0.112 -0.584
N4 -0.156 0.400 1.588
C5 0.328 -0.062 -1.117
C6 -4.900 -4.321 -2.869
O7 4.437 3.950 2.884
N8 -0.827 1.110 0.376
C9 0.703 -0.917 -0.082
F10 -0.003 0.019 -0.214
H11 -1.100 -0.102 0.283
H12 0.163 -0.077 -0.186
H13 -0.301 -0.002 -0.066
H14 0.079 -0.364 -0.662
H15 0.167 0.364 0.087
H16 -0.377 0.271 0.109
H17 0.200 -0.081 -0.094

Bond to hydrogen, length, relaxed length, force on H away from its neighbour:
C1–H11 1.127 1.087 -1.097
C1–H12 1.093 1.087 -0.253
C1–H13 1.087 1.088 -0.007
N4–H14 1.020 1.003 -0.758
C5–H15 1.100 1.089 -0.379
C5–H16 1.075 1.088 0.473
C9–H17 1.081 1.083 0.141

**CN(C)c1ccc(-c2ccccc2)[nH]1**

Energy above the relaxed shape: 10.384 eV

Positions:
C1 3.179 2.264 -1.544
N2 2.190 1.910 -0.541
C3 1.323 3.186 -0.037
C4 1.382 0.933 -0.738
C5 1.377 -0.038 -1.785
C6 0.255 -0.889 -1.503
C7 -0.187 -0.710 -0.245
C8 -1.247 -1.368 0.456
C9 -1.901 -0.587 1.628
C10 -2.956 -1.408 2.474
C11 -3.131 -2.655 1.890
C12 -2.138 -3.628 1.050
C13 -1.435 -2.820 0.399
N14 0.372 0.530 0.210
H15 3.723 2.954 -0.848
H16 3.830 1.305 -1.816
H17 2.492 2.528 -2.546
H18 0.643 3.194 0.484
H19 2.106 3.931 0.068
H20 0.853 3.859 -0.990
H21 1.885 0.147 -2.778
H22 -0.057 -1.661 -2.298
H23 -1.680 0.281 1.639
H24 -3.566 -1.031 3.059
H25 -3.873 -3.406 2.560
H26 -2.686 -4.515 0.886
H27 -0.850 -3.162 -0.267
H28 0.577 0.719 1.217

Forces:
C1 -1.214 -1.484 -0.766
N2 -0.855 4.832 2.927
C3 14.047 2.210 -14.535
C4 -3.388 -6.472 -1.560
C5 -0.434 2.477 -0.052
C6 1.347 -2.304 -2.911
C7 -0.558 1.452 0.187
C8 -2.311 1.313 5.915
C9 -3.189 -15.413 -2.386
C10 8.496 -2.538 -10.307
C11 -0.657 -5.150 4.050
C12 -8.281 2.746 5.651
C13 2.279 6.265 -1.278
N14 1.613 0.179 0.086
H15 0.314 0.272 -2.255
H16 -1.378 2.126 0.748
H17 2.452 0.228 2.196
H18 -11.702 -1.313 10.441
H19 -0.006 -0.069 1.435
H20 0.790 -2.443 1.386
H21 -0.708 -0.536 1.444
H22 0.214 1.158 1.806
H23 2.358 11.182 0.865
H24 -5.446 3.573 5.655
H25 1.417 2.206 -1.908
H26 0.795 -1.309 -0.345
H27 4.397 -2.694 -5.098
H28 -0.392 -0.495 -1.391

Bond to hydrogen, length, relaxed length, force on H away from its neighbour:
C1–H15 1.121 1.089 -1.080
C1–H16 1.191 1.087 -2.637
C1–H17 1.243 1.099 -3.076
C3–H18 0.857 1.086 15.626
C3–H19 1.086 1.089 0.087
C3–H20 1.258 1.098 -2.653
C5–H21 1.131 1.076 -1.674
C6–H22 1.151 1.077 -2.082
C9–H23 0.896 1.082 11.428
C10–H24 0.925 1.082 8.620
C11–H25 1.250 1.080 -3.188
C12–H26 1.055 1.081 0.741
C13–H27 0.950 1.081 7.250
N14–H28 1.045 1.004 -1.507